Reaction enthalpies from bond strengths, calculated (isolated molecules, 298.15 K, bond dissociation enthalpies in kcal/mol, from a machine-learned potential, ±0.5 kcal/mol):

CON1CCC(C)CC1 + N → CON1CCC(CN)CC1 + [H][H]; broken C-H in CON1CCC(C)CC1 101.9, N-H in N 107.2; formed C-N in CON1CCC(CN)CC1 85.7, H-H in [H][H] 104.1; ΔH 209.1 - 189.8 = 19.3 kcal/mol